Computed geometry (isolated molecules, Å, at the energy minimum):

23
C11H11N
H 1.521 -2.069 -1.944
C -0.815 1.532 -0.029
C 0.345 2.598 1.808
C 1.548 -2.233 -0.867
H 2.185 -1.465 -0.432
H 1.187 -0.685 1.637
C -0.526 2.676 0.753
C -1.967 0.616 -1.772
H -1.691 -1.488 -2.171
H -1.020 3.599 0.486
H -2.668 0.748 -2.588
C -0.512 -0.840 -0.513
C -1.408 -0.658 -1.536
H -0.480 -2.946 -0.747
H 0.167 -2.398 0.784
C 0.136 -2.176 -0.283
H 1.652 1.318 2.959
C 0.705 0.248 1.383
N -1.694 1.685 -1.061
H 2.005 -3.204 -0.680
H 0.557 3.475 2.403
C -0.194 0.296 0.287
C 0.967 1.371 2.125

Structure: CCc1ccnc2ccccc12